## Bonds broken and formed (computed, isolated molecules, 298.15 K, bond dissociation enthalpies in kcal/mol, ±0.4 kcal/mol)

N#CCC=NN + hydrogen, [H][H] → acetonitrile, CC#N + C=NN: ΔH -8.3 kcal/mol
  broken: C-C in N#CCC=NN 85.3, H-H in hydrogen, [H][H] 104.1
  formed: C-H in acetonitrile, CC#N 96.3, C-H in C=NN 101.4